Conformers (computed, gas phase, atoms numbered as in the SMILES, hydrogens last, ±0.1 kcal/mol):

CC#CC[C@@H](Cl)CO

conformer: shape | energy above the lowest (kcal/mol)
1: C3-C4-C5-Cl6 172°; C4-C5-C7-O8 -59°; C5-C7-O8-H17 -62° | 0.00
2: C3-C4-C5-Cl6 -180°; C4-C5-C7-O8 77°; C5-C7-O8-H17 -57° | 0.93
3: C3-C4-C5-Cl6 64°; C4-C5-C7-O8 -58°; C5-C7-O8-H17 -61° | 1.07
4: C3-C4-C5-Cl6 -74°; C4-C5-C7-O8 54°; C5-C7-O8-H17 -82° | 1.23
5: C3-C4-C5-Cl6 -176°; C4-C5-C7-O8 -48°; C5-C7-O8-H17 78° | 2.02

CC(=O)Oc1nccc(C(C)(C)C)n1

1: C1-C2-O4-C5 176°; C2-O4-C5-N6 105°; C8-C9-C10-C11 2° | 0.00
2: C1-C2-O4-C5 -179°; C2-O4-C5-N6 90°; C8-C9-C10-C11 -124° | 0.05
3: C1-C2-O4-C5 179°; C2-O4-C5-N6 95°; C8-C9-C10-C11 59° | 0.92
4: C1-C2-O4-C5 -27°; C2-O4-C5-N6 -44°; C8-C9-C10-C11 0° | 3.44
5: C1-C2-O4-C5 -31°; C2-O4-C5-N6 139°; C8-C9-C10-C11 -4° | 3.46

COC[C@@H]1C=CCC[C@H]1SC

1: C1-O2-C3-C4 180°; O2-C3-C4-C5 65°; C8-C9-S10-C11 -76° | 0.00
2: C1-O2-C3-C4 -179°; O2-C3-C4-C5 -63°; C8-C9-S10-C11 -74° | 0.19
3: C1-O2-C3-C4 -180°; O2-C3-C4-C5 -173°; C8-C9-S10-C11 -72° | 0.35
4: C1-O2-C3-C4 70°; O2-C3-C4-C5 -178°; C8-C9-S10-C11 -69° | 0.79
5: C1-O2-C3-C4 179°; O2-C3-C4-C5 -57°; C8-C9-S10-C11 -63° | 1.39

OB(O)c1cccc(-c2cccs2)c1

1: H15-O1-B2-O3 180°; O1-B2-O3-H16 0°; O1-B2-C4-C5 179°; C7-C8-C9-C10 28° | 0.00
2: H15-O1-B2-O3 -180°; O1-B2-O3-H16 0°; O1-B2-C4-C5 -179°; C7-C8-C9-C10 -148° | 0.14
3: H15-O1-B2-O3 0°; O1-B2-O3-H16 0°; O1-B2-C4-C5 180°; C7-C8-C9-C10 26° | 2.06